Calculated positions (Å) and forces (eV/Å, ±0.009), distorted molecules. Atoms in the order of the SMILES, hydrogens last

COC[C@@H](C)O[N+](=O)[O-]:

Energy above the relaxed shape: 8.071 eV

C1: at (-1.837, 1.834, -0.991); force (-17.076, -12.527, 11.576)
O2: at (-1.324, 1.020, 0.087); force (0.820, -0.010, 1.299)
C3: at (-0.197, 0.226, -0.372); force (-1.079, 5.991, -5.449)
C4: at (0.430, -0.503, 0.704); force (-0.479, -4.463, -6.725)
C5: at (-0.573, -1.514, 0.915); force (15.183, -6.717, 1.138)
O6: at (1.613, -1.313, 0.024); force (-2.106, 1.193, 0.505)
N7: at (2.643, -0.506, -0.143); force (6.978, 0.042, 1.054)
O8: at (2.702, 0.620, 0.370); force (-1.392, -1.051, -1.047)
O9: at (3.747, -1.068, -0.556); force (-4.148, 1.061, 0.278)
H10: at (-2.738, 2.416, -0.428); force (2.114, -1.193, -1.669)
H11: at (-1.267, 2.347, -1.249); force (15.674, 14.187, -7.694)
H12: at (-2.253, 1.136, -1.625); force (-0.878, -0.871, -2.155)
H13: at (-0.764, -0.219, -1.306); force (2.213, -0.764, 1.725)
H14: at (0.542, 1.042, -0.806); force (-1.022, -1.664, 0.484)
H15: at (0.865, 0.055, 1.382); force (1.545, 2.431, 3.832)
H16: at (-1.172, -1.118, 1.361); force (-13.125, 6.967, 8.632)
H17: at (-0.683, -2.308, 0.404); force (-1.559, -4.201, -5.466)
H18: at (0.048, -2.243, 1.688); force (-1.664, 1.588, -0.317)

CC(=N)Cc1cccs1:

Energy above the relaxed shape: 2.924 eV

C1: at (-0.181, -2.129, 0.118); force (0.792, -2.262, 2.698)
C2: at (0.091, -1.522, -1.171); force (3.408, 6.007, 9.660)
N3: at (-0.208, -1.861, -2.226); force (2.116, 3.533, -10.366)
C4: at (0.937, -0.217, -1.036); force (1.577, 1.250, -0.175)
C5: at (0.323, 0.971, -0.164); force (2.589, -3.974, -2.563)
C6: at (0.670, 1.476, 0.996); force (3.928, -2.295, 3.187)
C7: at (-0.288, 2.269, 1.631); force (2.973, 1.556, 2.828)
C8: at (-1.348, 2.434, 0.877); force (-1.753, -0.012, -2.255)
S9: at (-1.097, 1.545, -0.590); force (-4.963, 1.552, -1.742)
H10: at (0.882, -2.456, 0.456); force (-1.726, 1.015, 0.359)
H11: at (-0.811, -1.596, 0.875); force (1.306, 0.342, -0.624)
H12: at (-0.681, -3.095, 0.129); force (-0.238, -0.214, -0.880)
H13: at (-0.750, -2.551, -2.233); force (-5.533, -7.618, -0.443)
H14: at (1.092, 0.164, -2.055); force (-0.630, -0.041, 0.091)
H15: at (2.046, -0.445, -0.822); force (-1.704, 0.240, 0.689)
H16: at (1.560, 0.922, 1.430); force (-0.937, 1.513, 0.106)
H17: at (0.014, 2.870, 2.525); force (-0.841, -0.812, -0.666)
H18: at (-2.188, 3.080, 0.977); force (-0.364, 0.217, 0.091)